Reaction enthalpies from bond strengths, computed (gas phase, 298.15 K, bond dissociation enthalpies in kJ/mol, ±2 kJ/mol)

O=S(=O)(O)OC=CCC1CC1 + chlorine (ClCl) → O=S(=O)(O)OC=CCCl + chlorocyclopropane (ClC1CC1); broken C-C in O=S(=O)(O)OC=CCC1CC1 350.3, Cl-Cl in chlorine (ClCl) 242.0; formed C-Cl in O=S(=O)(O)OC=CCCl 286.0, C-Cl in chlorocyclopropane (ClC1CC1) 383.8; ΔH 592.3 - 669.8 = -77.5 kJ/mol